Calculated positions (bohr) and forces (hartree/bohr, ±0.00018), distorted molecules. Atoms in the order of the SMILES, hydrogens last

CC(C)(C)COC(=O)COP(=O)(O)O

Energy above the relaxed shape: 0.3009 hartree

atom x y z Fx Fy Fz
C1 2.450 -2.393 -0.569 -0.0018 -0.0011 0.0679
C2 0.476 -3.652 1.543 0.1046 0.0343 -0.0001
C3 0.341 -6.439 0.990 -0.0250 0.0368 -0.0981
C4 1.668 -3.358 4.378 0.0005 0.0784 -0.1004
C5 -1.894 -2.236 1.252 -0.1075 -0.1267 -0.0107
O6 -2.295 0.310 1.669 0.0121 -0.0607 0.1005
C7 -2.091 1.818 -0.046 0.0005 0.0612 -0.2053
O8 -2.140 1.302 -2.502 -0.0001 0.0140 0.1218
C9 -1.837 4.519 0.831 -0.0958 -0.0036 -0.0763
O10 -1.487 6.245 -1.241 -0.1181 0.0098 0.0684
P11 0.459 6.237 -3.197 0.1039 -0.1258 -0.0440
O12 2.818 5.042 -2.103 -0.0394 0.0335 -0.0310
O13 0.623 8.954 -4.080 0.1228 -0.0305 0.1393
O14 -0.729 4.589 -5.597 0.3886 0.5171 -0.1148
H15 2.376 -0.303 -0.177 0.0151 -0.0197 -0.0066
H16 1.505 -2.665 -2.301 -0.0011 -0.0066 -0.0258
H17 4.437 -3.265 -0.401 -0.0332 0.0176 -0.0062
H18 -0.880 -7.207 2.268 -0.0362 -0.0341 0.0289
H19 2.142 -7.274 1.057 0.0230 -0.0086 0.0045
H20 -0.372 -6.690 -1.260 0.0134 0.0008 0.0632
H21 3.541 -4.019 4.329 0.0203 -0.0122 0.0065
H22 0.485 -4.047 5.677 -0.0407 -0.0338 0.0523
H23 1.686 -1.233 4.542 0.0065 -0.0202 0.0092
H24 -2.911 -2.971 -0.550 0.0251 0.0280 0.0164
H25 -3.248 -3.556 2.562 0.0202 0.0477 -0.0115
H26 -3.415 5.110 2.025 0.0017 0.0007 -0.0078
H27 -0.259 4.841 1.597 0.1237 0.0040 0.0850
H28 -0.280 9.396 -5.281 -0.1216 0.0623 -0.1637
H29 -1.554 3.546 -5.311 -0.3614 -0.4626 0.1385

C=CO[C@@H](/C=C/N)SC

Energy above the relaxed shape: 0.0057 hartree

atom x y z Fx Fy Fz
C1 -4.009 1.982 -4.462 -0.0002 0.0000 0.0002
C2 -3.302 0.105 -2.950 0.0001 0.0004 -0.0003
O3 -1.019 0.127 -1.762 -0.0001 -0.0002 0.0000
C4 -0.538 -1.960 -0.164 0.0000 0.0013 -0.0008
C5 2.166 -1.910 0.611 -0.0213 0.0564 -0.0397
C6 3.746 -0.011 0.084 -0.0014 0.0008 -0.0011
N7 6.208 0.198 0.980 0.0000 -0.0001 0.0002
S8 -2.659 -2.039 2.563 0.0000 0.0001 0.0001
C9 -1.793 0.928 3.985 0.0003 -0.0002 -0.0004
H10 -2.809 3.602 -4.778 0.0001 0.0000 0.0000
H11 -5.819 1.888 -5.387 0.0000 0.0000 -0.0001
H12 -4.484 -1.521 -2.573 -0.0001 -0.0003 0.0000
H13 -0.984 -3.720 -1.155 -0.0001 -0.0001 -0.0001
H14 2.730 -3.370 1.658 0.0225 -0.0586 0.0417
H15 3.100 1.575 -1.026 0.0002 0.0005 -0.0001
H16 6.976 -1.426 1.604 0.0002 -0.0001 0.0001
H17 7.392 1.133 -0.174 0.0001 0.0000 -0.0002
H18 -3.036 1.190 5.598 -0.0001 0.0000 0.0002
H19 -2.081 2.459 2.645 0.0000 0.0001 0.0001
H20 0.163 0.897 4.611 -0.0002 0.0001 -0.0001

C=C[C@H]1C=C[C@@H](c2ccc(F)cc2)C=C1

Energy above the relaxed shape: 0.0269 hartree

atom x y z Fx Fy Fz
C1 8.257 1.782 1.239 -0.0381 -0.0261 0.0148
C2 5.823 1.349 0.776 -0.0175 -0.0141 0.0105
C3 4.185 -0.573 2.333 0.0139 0.0249 -0.0216
C4 2.040 0.825 3.575 0.0630 0.0079 0.0126
C5 -0.310 0.318 3.269 -0.0716 -0.0307 -0.0285
C6 -1.361 -1.758 1.448 0.0339 0.0363 -0.0020
C7 -3.126 -0.580 -0.482 0.0422 0.0062 -0.0078
C8 -2.156 1.143 -2.261 -0.0180 0.0195 -0.0045
C9 -3.837 2.261 -4.055 0.0647 -0.0096 0.0267
C10 -6.241 1.499 -4.108 -0.0606 -0.0263 0.0024
F11 -7.806 2.433 -5.888 0.0005 0.0054 -0.0028
C12 -7.307 -0.303 -2.471 0.0523 0.0038 0.0150
C13 -5.571 -1.324 -0.639 -0.0703 -0.0145 -0.0060
C14 0.796 -3.144 0.204 0.0297 0.0237 0.0168
C15 3.280 -2.566 0.598 -0.0174 -0.0404 -0.0247
H16 9.123 0.766 2.724 0.0110 -0.0078 0.0141
H17 9.322 3.035 0.240 0.0268 0.0328 -0.0276
H18 4.778 2.280 -0.741 0.0048 -0.0001 0.0033
H19 5.433 -1.423 3.720 0.0024 0.0005 0.0063
H20 2.629 2.314 4.848 -0.0011 0.0020 0.0008
H21 -1.795 1.373 4.186 0.0007 0.0039 0.0039
H22 -2.406 -3.038 2.541 -0.0180 -0.0205 0.0168
H23 -0.194 1.861 -2.175 -0.0138 -0.0105 0.0004
H24 -3.047 3.597 -5.334 -0.0030 0.0080 -0.0095
H25 -9.240 -0.880 -2.621 -0.0045 -0.0010 -0.0005
H26 -6.350 -2.775 0.704 0.0113 0.0168 -0.0142
H27 0.338 -4.622 -1.060 -0.0050 -0.0135 -0.0117
H28 4.707 -3.817 -0.435 -0.0180 0.0232 0.0170

CC(=O)CCC(=N)OCC(N)=O

Energy above the relaxed shape: 0.3762 hartree

atom x y z Fx Fy Fz
C1 -4.997 1.953 -1.304 -0.1477 0.1237 0.0436
C2 -2.919 0.752 -1.945 0.0373 -0.1872 0.0392
O3 -0.978 1.286 -2.770 0.0696 0.0412 -0.0444
C4 -3.163 -2.502 -0.726 0.0982 0.1531 0.0708
C5 -0.697 -3.645 -1.260 0.0416 0.1185 -0.0306
C6 1.492 -2.503 0.287 0.1208 0.0511 -0.0708
N7 4.012 -2.533 -0.401 -0.0768 -0.0184 0.0144
O8 1.020 -0.635 1.965 -0.0825 -0.0325 -0.0298
C9 2.832 0.468 3.223 0.1022 0.0230 0.1434
C10 4.329 3.070 2.583 -0.6076 -0.2726 -0.3972
N11 3.220 3.627 0.096 -0.0525 -0.1818 0.1240
O12 5.906 3.555 3.467 0.5622 0.2121 0.3229
H13 -6.934 1.005 -1.752 0.0406 0.0113 0.0120
H14 -4.971 2.572 0.898 -0.0002 -0.0189 -0.0523
H15 -4.930 3.770 -2.414 -0.0106 -0.0073 0.0144
H16 -4.512 -3.208 -1.647 -0.1169 -0.0614 -0.0624
H17 -3.497 -1.791 1.374 0.0049 -0.0328 -0.0434
H18 0.059 -3.932 -3.193 -0.0160 0.0068 0.0114
H19 -0.615 -5.120 -0.314 -0.0055 -0.1659 0.0682
H20 4.415 -3.639 -1.972 -0.0139 0.0021 0.0169
H21 4.504 -0.949 3.811 -0.0359 0.0301 -0.0176
H22 2.162 1.186 5.254 -0.0030 -0.0249 -0.0353
H23 3.757 5.000 -0.478 0.0823 0.2294 -0.1107
H24 1.659 2.829 -0.674 0.0093 0.0014 0.0134

CCC(=O)/C=C/[C@@H](O)[SiH3]

Energy above the relaxed shape: 0.1069 hartree

atom x y z Fx Fy Fz
C1 4.910 -3.162 4.356 -0.0236 -0.0845 0.0230
C2 2.425 -2.189 3.579 -0.0392 0.0134 0.0406
C3 2.224 -1.681 0.739 -0.0663 0.0620 0.0887
O4 4.073 -1.359 -0.466 0.0187 -0.0085 -0.0448
C5 -0.563 -0.525 0.318 0.1096 -0.0001 -0.1640
C6 -0.802 0.338 -2.207 -0.0267 -0.0164 0.0259
C7 -3.241 1.276 -3.469 -0.0061 -0.0028 0.1060
O8 -5.487 0.864 -1.468 0.0458 -0.0254 -0.0458
Si9 -3.101 4.672 -3.905 -0.0453 0.0295 0.0432
H10 5.400 -4.747 2.924 -0.0035 0.0170 0.0356
H11 6.176 -1.831 4.034 0.0652 0.0615 -0.0127
H12 5.026 -3.661 6.508 -0.0036 0.0002 -0.0449
H13 1.805 -0.375 4.980 0.0146 -0.0411 -0.0496
H14 0.978 -3.596 4.054 -0.0030 0.0025 -0.0004
H15 -1.985 -0.517 1.522 -0.0580 -0.0016 0.0595
H16 0.669 0.191 -3.683 0.0032 -0.0026 0.0212
H17 -3.505 0.323 -5.119 -0.0156 -0.0346 -0.0444
H18 -5.247 -0.989 -1.240 -0.0104 0.0273 0.0012
H19 -1.052 5.379 -5.353 0.0324 0.0096 -0.0257
H20 -2.713 5.546 -1.189 -0.0023 0.0012 -0.0164
H21 -5.556 5.743 -4.956 0.0142 -0.0066 0.0038

O=CC=C=Cc1ccccc1

Energy above the relaxed shape: 0.0123 hartree

atom x y z Fx Fy Fz
O1 -6.035 -3.306 6.546 0.0108 0.0143 -0.0276
C2 -5.069 -1.948 4.911 -0.0008 -0.0140 0.0544
C3 -2.525 -0.879 5.259 0.0068 -0.0030 -0.0106
C4 -1.534 0.570 3.486 -0.0021 -0.0054 0.0041
C5 -0.663 1.959 1.640 -0.0069 0.0457 0.0007
C6 0.702 1.123 -0.623 -0.0140 -0.0193 0.0335
C7 1.134 -1.430 -0.939 0.0186 -0.0203 -0.0449
C8 2.410 -2.256 -3.178 0.0006 -0.0117 0.0255
C9 3.345 -0.462 -4.859 -0.0154 -0.0061 0.0086
C10 2.826 2.083 -4.432 0.0245 -0.0062 -0.0353
C11 1.552 2.835 -2.353 -0.0068 0.0468 0.0056
H12 -6.088 -1.310 3.299 -0.0117 0.0025 -0.0207
H13 -1.453 -1.482 6.900 -0.0025 0.0026 0.0001
H14 -0.990 4.094 1.751 0.0038 -0.0316 0.0013
H15 0.470 -2.857 0.343 -0.0028 0.0014 0.0067
H16 2.795 -4.326 -3.437 -0.0057 0.0252 0.0010
H17 4.305 -1.060 -6.520 0.0074 -0.0019 -0.0094
H18 3.507 3.451 -5.815 -0.0028 -0.0022 0.0058
H19 1.246 4.890 -2.082 -0.0008 -0.0169 0.0012